Conformers, computed (gas phase, atoms numbered as in the SMILES, hydrogens last, ±0.1 kcal/mol)

**CCO[C@@H]1C[C@H]2CCC[C@@H]2N1**

| conformer | shape | relative energy (kcal/mol) |
| --- | --- | --- |
| 1 | C1-C2-O3-C4 177°; C2-O3-C4-C5 178° | 0.00 |
| 2 | C1-C2-O3-C4 175°; C2-O3-C4-C5 60° | 1.18 |
| 3 | C1-C2-O3-C4 76°; C2-O3-C4-C5 177° | 1.38 |
| 4 | C1-C2-O3-C4 -109°; C2-O3-C4-C5 173° | 1.88 |
| 5 | C1-C2-O3-C4 -177°; C2-O3-C4-C5 -81° | 2.28 |

**CCO[C@@H]1C[C@H]2CCC[C@H]2N1**

| conformer | shape | relative energy (kcal/mol) |
| --- | --- | --- |
| 1 | C1-C2-O3-C4 -180°; C2-O3-C4-C5 -82° | 0.00 |
| 2 | C1-C2-O3-C4 -178°; C2-O3-C4-C5 -177° | 0.73 |
| 3 | C1-C2-O3-C4 180°; C2-O3-C4-C5 -179° | 0.75 |
| 4 | C1-C2-O3-C4 -178°; C2-O3-C4-C5 -168° | 1.32 |
| 5 | C1-C2-O3-C4 78°; C2-O3-C4-C5 178° | 1.79 |

**C#C/C=C/O[C@@H](C=C)CC(=O)O**

| conformer | shape | relative energy (kcal/mol) |
| --- | --- | --- |
| 1 | C3-C4-O5-C6 -171°; C4-O5-C6-C7 82°; O5-C6-C7-C8 4°; O5-C6-C9-C10 69°; C6-C9-C10-O11 28° | 0.00 |
| 2 | C3-C4-O5-C6 -176°; C4-O5-C6-C7 73°; O5-C6-C7-C8 -123°; O5-C6-C9-C10 68°; C6-C9-C10-O11 32° | 0.20 |
| 3 | C3-C4-O5-C6 -1°; C4-O5-C6-C7 160°; O5-C6-C7-C8 -135°; O5-C6-C9-C10 165°; C6-C9-C10-O11 -33° | 0.21 |
| 4 | C3-C4-O5-C6 180°; C4-O5-C6-C7 68°; O5-C6-C7-C8 -130°; O5-C6-C9-C10 166°; C6-C9-C10-O11 -21° | 0.38 |
| 5 | C3-C4-O5-C6 163°; C4-O5-C6-C7 161°; O5-C6-C7-C8 -137°; O5-C6-C9-C10 170°; C6-C9-C10-O11 -32° | 1.29 |

**C#C/C=C\O[C@@H](C=C)CC(=O)O**

| conformer | shape | relative energy (kcal/mol) |
| --- | --- | --- |
| 1 | C3-C4-O5-C6 -167°; C4-O5-C6-C7 76°; O5-C6-C7-C8 -125°; O5-C6-C9-C10 69°; C6-C9-C10-O11 33° | 0.00 |
| 2 | C3-C4-O5-C6 -3°; C4-O5-C6-C7 163°; O5-C6-C7-C8 -136°; O5-C6-C9-C10 168°; C6-C9-C10-O11 -17° | 0.56 |
| 3 | C3-C4-O5-C6 -1°; C4-O5-C6-C7 81°; O5-C6-C7-C8 10°; O5-C6-C9-C10 68°; C6-C9-C10-O11 29° | 1.01 |
| 4 | C3-C4-O5-C6 -3°; C4-O5-C6-C7 159°; O5-C6-C7-C8 126°; O5-C6-C9-C10 168°; C6-C9-C10-O11 -21° | 1.49 |
| 5 | C3-C4-O5-C6 166°; C4-O5-C6-C7 160°; O5-C6-C7-C8 -2°; O5-C6-C9-C10 177°; C6-C9-C10-O11 123° | 1.89 |

**COC(=O)c1cnc(Oc2ncc(F)c(C(C)=O)n2)[nH]1**

| conformer | shape | relative energy (kcal/mol) |
| --- | --- | --- |
| 1 | C1-O2-C3-O4 0°; O2-C3-C5-C6 0°; N7-C8-O9-C10 180°; C8-O9-C10-N11 -180°; C13-C15-C16-C17 -180°; hydrogen bond N20-H···N19 2.05 Å | 0.00 |
| 2 | C1-O2-C3-O4 1°; O2-C3-C5-C6 1°; N7-C8-O9-C10 -180°; C8-O9-C10-N11 1°; C13-C15-C16-C17 179°; hydrogen bond N20-H···N11 2.07 Å | 0.31 |
| 3 | C1-O2-C3-O4 0°; O2-C3-C5-C6 0°; N7-C8-O9-C10 66°; C8-O9-C10-N11 -162°; C13-C15-C16-C17 177° | 0.50 |
| 4 | C1-O2-C3-O4 0°; O2-C3-C5-C6 0°; N7-C8-O9-C10 179°; C8-O9-C10-N11 -180°; C13-C15-C16-C17 0°; hydrogen bond N20-H···N19 2.07 Å | 1.20 |

**COC(=O)[C@@H]1CCC[C@@H]2C[C@@H](C=O)S[C@@H]2C[C@H]1CCO**

| conformer | shape | relative energy (kcal/mol) |
| --- | --- | --- |
| 1 | C1-O2-C3-O4 -1°; O2-C3-C5-C6 -72°; C10-C11-C12-O13 -123°; C16-C17-C18-C19 -75°; C17-C18-C19-O20 177° | 0.00 |
| 2 | C1-O2-C3-O4 0°; O2-C3-C5-C6 -87°; C10-C11-C12-O13 125°; C16-C17-C18-C19 -165°; C17-C18-C19-O20 59°; hydrogen bond O20-H···O4 2.00 Å | 0.57 |
| 3 | C1-O2-C3-O4 1°; O2-C3-C5-C6 -133°; C10-C11-C12-O13 -129°; C16-C17-C18-C19 58°; C17-C18-C19-O20 57° | 1.71 |
| 4 | C1-O2-C3-O4 0°; O2-C3-C5-C6 -80°; C10-C11-C12-O13 -2°; C16-C17-C18-C19 -178°; C17-C18-C19-O20 179° | 1.99 |
| 5 | C1-O2-C3-O4 0°; O2-C3-C5-C6 65°; C10-C11-C12-O13 -6°; C16-C17-C18-C19 173°; C17-C18-C19-O20 -86°; hydrogen bond O20-H···O4 1.92 Å | 2.26 |